**Isomers of C12H19NSi (computed, isolated molecules, 298.15 K, ±0.01 eV)**

isomer	relative enthalpy (eV)
C[Si](C)(C)[C@@H]1C[N@@]1Cc1ccccc1	0.000
C[Si](C)(C)[C@@H]1C[N@]1Cc1ccccc1	0.121